## Geometry (computed, gas phase, Å, at the energy minimum)

### CC(C)(C)NC(=O)NC(=O)O, C6H12N2O3

23
C6H12N2O3
H 1.890 -0.825 1.509
C 1.948 0.172 1.073
H -0.331 -0.282 2.525
N -0.650 -1.309 -2.069
N -0.188 -0.161 -0.095
C -1.789 -1.922 -1.653
H -1.040 -0.605 0.218
H -0.332 -1.492 -3.006
C 0.197 -0.426 -1.351
H 1.161 2.141 -0.693
C -0.251 0.726 2.118
C 0.618 2.135 0.249
H -0.385 2.527 0.083
H -1.255 1.117 1.954
H 1.131 2.789 0.955
H 2.477 0.824 1.768
H 0.245 1.354 2.855
H 2.511 0.120 0.145
H -3.084 -3.098 -2.280
O -2.314 -1.816 -0.566
C 0.547 0.722 0.821
O -2.285 -2.696 -2.637
O 1.179 0.005 -1.924

Rotational constants (GHz): 2.063, 0.644, 0.550

### CP(C)c1ccnc(-c2ccccc2)n1, C12H13N2P

28
C12H13N2P
C -1.278 2.000 1.320
H -3.248 1.414 -2.397
H 2.368 -1.813 4.454
H 3.191 -3.191 0.484
H 1.642 -1.482 -0.422
N 0.084 0.392 -0.376
H 0.815 -0.114 3.534
N -0.444 1.099 1.834
H -2.745 1.867 -4.038
H -0.089 -0.904 -2.789
C 1.807 -1.565 0.642
C -1.483 2.146 -0.043
H -1.120 -0.492 -4.166
C 2.675 -2.519 1.155
C 2.212 -1.745 3.386
C 0.205 0.324 0.954
H -1.848 -0.819 -2.575
H 3.556 -3.356 2.927
C -0.762 1.297 -0.881
C 2.880 -2.612 2.528
C -2.520 1.981 -2.978
C 1.341 -0.790 2.877
C -0.993 -0.381 -3.090
H -2.171 2.885 -0.425
H -1.802 2.627 2.031
P -0.798 1.402 -2.708
H -2.608 3.039 -2.739
C 1.133 -0.693 1.500

Rotational constants (GHz): 1.213, 0.296, 0.243

### CCS(=O)(=O)c1cnc(S(=O)(=O)CC#N)nc1, C8H9N3O4S2

26
C8H9N3O4S2
O 3.499 -0.827 -1.473
C -0.174 -1.087 -0.486
H 2.423 1.697 -1.587
C -3.058 0.788 1.648
C 1.146 -0.664 -0.422
H -0.611 -1.414 -1.420
H -3.679 -0.330 3.328
O 1.508 -1.426 -2.856
H 0.211 0.847 -3.559
S 2.147 -0.596 -1.880
N -0.941 -1.114 0.606
C -0.349 -0.704 1.719
N -3.040 1.733 0.982
H 0.602 2.520 -3.152
S -1.398 -0.685 3.183
C 2.009 1.095 -2.396
C 1.665 -0.319 0.821
O -1.061 0.456 3.964
H -3.283 -1.292 1.874
O -1.412 -1.999 3.738
H -0.077 1.463 -1.924
H 2.695 1.145 -3.243
H 2.705 -0.042 0.935
C -3.024 -0.416 2.462
N 0.903 -0.327 1.916
C 0.596 1.498 -2.779

Rotational constants (GHz): 0.829, 0.221, 0.198